Computed reaction enthalpies from bond strengths (gas phase, 298.15 K, bond dissociation enthalpies in kcal/mol, ±0.4 kcal/mol)

NCC(Cl)C=O + F -> NF + CC(Cl)C=O
Broken: N-C in NCC(Cl)C=O 86.9, F-H in F 136.3
Formed: N-F in NF 69.7, C-H in CC(Cl)C=O 102.0
ΔH = 223.2 - 171.7 = 51.5 kcal/mol

O=CC(Cl)CCCl + Cl -> O=CCl + ClCCCCl
Broken: C-C in O=CC(Cl)CCCl 80.0, Cl-H in Cl 103.0
Formed: C-Cl in O=CCl 82.9, C-H in ClCCCCl 98.2
ΔH = 183.0 - 181.1 = 1.9 kcal/mol